# Bond lengths and angles of O=S(=O)(CCC(F)(F)F)[C@@H]1SC[C@@H](C(F)F)[C@H](S(=O)(=O)CCl)S1, computed (isolated molecules, atoms numbered as in the SMILES, hydrogens last)

bond      length (Å)
O1=S2     1.434
S2=O3     1.435
S2-C4     1.778
C4-C5     1.523
C5-C6     1.505
C6-F7     1.338
C6-F8     1.340
C6-F9     1.333
S2-C10    1.811
C10-S11   1.790
S11-C12   1.809
C12-C13   1.525
C13-C14   1.518
C14-F15   1.357
C14-F16   1.357
C13-C17   1.531
C17-S18   1.838
S18=O19   1.429
S18=O20   1.431
S18-C21   1.796
C21-Cl22  1.759
C17-S23   1.809
S23-C10   1.807
C4-H24    1.087
C4-H25    1.090
C5-H26    1.089
C5-H27    1.088
C10-H28   1.092
C12-H29   1.087
C12-H30   1.088
C13-H31   1.094
C14-H32   1.088
C17-H33   1.091
C21-H34   1.086
C21-H35   1.084

angle      value (degrees)
O1-S2-O3   119.5
O1-S2-C4   108.2
O1-S2-C10  107.0
O3-S2-C4   108.6
O3-S2-C10  108.4
C4-S2-C10  104.1
S2-C4-C5   107.8
C4-C5-C6   110.7
C5-C6-F7   111.7
C5-C6-F8   111.6
C5-C6-F9   111.1
F7-C6-F8   107.1
F7-C6-F9   107.6
F8-C6-F9   107.5